## Acidities (computed, gas phase, 298.15 K, machine-learned potential, ±0.6 kcal/mol)

### CCc1nnnn1C(O)S(N)(=O)=O

ion formed	atom	deprotonation enthalpy (kcal/mol)
CCc1nnnn1C([O-])S(N)(=O)=O	O	322.3
CCc1nnnn1C(O)S([NH-])(=O)=O	N	322.8
CCc1nnnn1[C-](O)S(N)(=O)=O	C	344.2

### CC(C)(C)CNC(=O)C(N)CF

ion formed	atom	deprotonation enthalpy (kcal/mol)
CC(C)(C)C[N-]C(=O)C(N)CF	N	351.1
CC(C)(C)CNC(=O)C([NH-])CF	N	372.9